Bond dissociation enthalpies, computed (isolated molecules, 298.15 K, ±0.02 eV)

CC(=O)CN=CCCl

bond	radicals formed	bond dissociation enthalpy (eV)
C-H	CC(=O)CN=[C]CCl + hydrogen atom, [H]	4.324
C-H	[CH2]C(=O)CN=CCCl + hydrogen atom, [H]	4.157
C-C	[CH]=NCC(C)=O + [CH2]Cl	3.819
C-H	CC(=O)CN=C[CH]Cl + hydrogen atom, [H]	3.760
C-C	methyl radical, [CH3] + O=[C]CN=CCCl	3.715
C-H	CC(=O)[CH]N=CCCl + hydrogen atom, [H]	3.541
C-Cl	[CH2]C=NCC(C)=O + chlorine atom, [Cl]	3.099
C-C	acetyl radical, C[C]=O + [CH2]N=CCCl	3.051
C-N	[CH2]C(C)=O + [N]=CCCl	3.031

CC(=O)CN=CCF

bond	radicals formed	bond dissociation enthalpy (eV)
C-F	[CH2]C=NCC(C)=O + fluorine atom, [F]	4.277
C-H	CC(=O)CN=[C]CF + hydrogen atom, [H]	4.254
C-H	[CH2]C(=O)CN=CCF + hydrogen atom, [H]	4.204
C-C	[CH]=NCC(C)=O + [CH2]F	3.920
C-H	CC(=O)CN=C[CH]F + hydrogen atom, [H]	3.772
C-C	methyl radical, [CH3] + O=[C]CN=CCF	3.711
C-H	CC(=O)[CH]N=CCF + hydrogen atom, [H]	3.542
C-C	acetyl radical, C[C]=O + [CH2]N=CCF	3.052
C-N	[CH2]C(C)=O + [N]=CCF	3.013

CC(=O)CN=CCN(C)C

bond	radicals formed	bond dissociation enthalpy (eV)
C-H	CC(=O)CN=[C]CN(C)C + hydrogen atom, [H]	4.251
C-H	[CH2]C(=O)CN=CCN(C)C + hydrogen atom, [H]	4.153
C-H	[CH2]N(C)CC=NCC(C)=O + hydrogen atom, [H]	4.039
C-C	methyl radical, [CH3] + CN(C)CC=NC[C]=O	3.698
C-C	[CH]=NCC(C)=O + [CH2]N(C)C	3.586
C-H	CC(=O)[CH]N=CCN(C)C + hydrogen atom, [H]	3.533
C-N	C[N]CC=NCC(C)=O + methyl radical, [CH3]	3.430
C-H	CC(=O)CN=C[CH]N(C)C + hydrogen atom, [H]	3.414
C-C	acetyl radical, C[C]=O + [CH2]N=CCN(C)C	3.089
C-N	[CH2]C(C)=O + CN(C)CC=[N]	2.966
C-N	[CH2]C=NCC(C)=O + C[N]C	2.950

CC(=O)CN=CCNC(C)=O

bond	radicals formed	bond dissociation enthalpy (eV)
N-H	CC(=O)CN=CC[N]C(C)=O + hydrogen atom, [H]	4.806
C-H	CC(=O)CN=[C]CNC(C)=O + hydrogen atom, [H]	4.321
C-H	[CH2]C(=O)NCC=NCC(C)=O + hydrogen atom, [H]	4.270
C-N	CC(=O)CN=CC[NH] + acetyl radical, C[C]=O	4.235
C-H	[CH2]C(=O)CN=CCNC(C)=O + hydrogen atom, [H]	4.161
C-C	CC(=O)CN=CCN[C]=O + methyl radical, [CH3]	3.857
C-C	[CH]=NCC(C)=O + [CH2]NC(C)=O	3.729
C-N	[CH2]C=NCC(C)=O + CC([NH])=O	3.710
C-C	methyl radical, [CH3] + CC(=O)NCC=NC[C]=O	3.708
C-H	CC(=O)[CH]N=CCNC(C)=O + hydrogen atom, [H]	3.563
C-H	CC(=O)CN=C[CH]NC(C)=O + hydrogen atom, [H]	3.431
C-C	acetyl radical, C[C]=O + [CH2]N=CCNC(C)=O	3.089
C-N	[CH2]C(C)=O + CC(=O)NCC=[N]	3.073